Conformers (calculated, gas phase, atoms numbered as in the SMILES, hydrogens last, machine-learned potential, ±0.004 eV)

CO/C=C\O[N+](=O)[O-]:

conformer	shape	relative energy (eV)
1	C1-O2-C3-C4 172°; C3-C4-O5-N6 -178°; C4-O5-N6-O7 -1°	0.000
2	C1-O2-C3-C4 1°; C3-C4-O5-N6 180°; C4-O5-N6-O7 -180°	0.015

13
CO/C=C\O[N+](=O)[O-] conformer 1, 0.000 eV
C 1.7965 1.7257 0.6775
O 0.6092 1.1260 0.1811
C 0.6945 -0.2121 0.0302
C -0.3579 -0.9677 -0.2759
O -1.5889 -0.3483 -0.4335
N -2.6606 -1.2335 -0.7040
O -2.4210 -2.4096 -0.7830
O -3.6974 -0.6503 -0.8225
H 1.6092 2.7928 0.7162
H 2.6378 1.5276 0.0118
H 2.0260 1.3588 1.6783
H 1.6633 -0.6796 0.1474
H -0.3107 -2.0299 -0.4237

13
CO/C=C\O[N+](=O)[O-] conformer 2, 0.015 eV
C -1.3305 -1.3885 0.5254
O -1.3691 -0.2697 1.4068
C -0.5164 0.7453 1.1854
C 0.4092 0.9554 0.2459
O 0.6669 0.0435 -0.7756
N 1.6850 0.4432 -1.6775
O 1.8556 -0.3723 -2.5360
O 2.2318 1.4961 -1.4892
H -2.0872 -2.0735 0.8911
H -0.3538 -1.8672 0.5510
H -1.5638 -1.0879 -0.4936
H -0.6289 1.5241 1.9241
H 1.0013 1.8515 0.2424

CO/C=C/Oc1ccccc1:

conformer	shape	relative energy (eV)
1	C1-O2-C3-C4 0°; C3-C4-O5-C6 130°; C4-O5-C6-C7 -18°	0.000
2	C1-O2-C3-C4 -150°; C3-C4-O5-C6 -139°; C4-O5-C6-C7 -162°	0.067
3	C1-O2-C3-C4 138°; C3-C4-O5-C6 3°; C4-O5-C6-C7 -91°	0.145

CO/C=C/S:

conformer	shape	relative energy (eV)
1	C1-O2-C3-C4 1°; C3-C4-S5-H11 113°	0.000
2	C1-O2-C3-C4 0°; C3-C4-S5-H11 -2°	0.086
3	C1-O2-C3-C4 167°; C3-C4-S5-H11 118°	0.090
4	C1-O2-C3-C4 152°; C3-C4-S5-H11 2°	0.171

11
CO/C=C/S conformer 1, 0.000 eV
C -1.3163 0.7512 -0.9022
O -1.4257 -0.0570 0.2569
C -0.2635 -0.4617 0.8024
C 0.9748 -0.1744 0.3811
S 2.3495 -0.6979 1.3527
H -2.3296 0.9994 -1.1969
H -0.7594 1.6632 -0.6841
H -0.8187 0.2064 -1.7056
H -0.4294 -1.0747 1.6767
H 1.1703 0.4457 -0.4796
H 2.8481 -1.6002 0.4984

11
CO/C=C/S conformer 2, 0.086 eV
C -1.6145 0.6142 -0.3819
O -0.8018 -0.3351 -1.0423
C 0.4052 -0.5731 -0.4734
C 0.8956 -0.0134 0.6365
S 2.4755 -0.3662 1.3265
H -2.5304 0.6851 -0.9580
H -1.8429 0.2894 0.6350
H -1.1234 1.5886 -0.3477
H 0.9604 -1.3050 -1.0428
H 0.3449 0.7171 1.2086
H 2.8314 -1.3016 0.4394

11
CO/C=C/S conformer 3, 0.090 eV
C 1.2856 1.5409 -0.3397
O -0.0526 1.0703 -0.2861
C -0.1564 -0.2689 -0.1296
C -1.3145 -0.8512 0.1889
S -1.4412 -2.6051 0.1458
H 1.2337 2.6006 -0.5640
H 1.7870 1.3947 0.6176
H 1.8438 1.0301 -1.1255
H 0.7423 -0.8511 -0.3080
H -2.2021 -0.2593 0.3610
H -1.7257 -2.8011 1.4396

11
CO/C=C/S conformer 4, 0.171 eV
C 0.3490 -1.0496 1.5992
O -0.0978 0.2017 1.1059
C 0.0424 0.3242 -0.2437
C -0.7624 1.1154 -0.9515
S -0.6308 1.4442 -2.6702
H 0.2579 -1.0112 2.6792
H -0.2632 -1.8639 1.2084
H 1.3936 -1.2211 1.3300
H 0.8658 -0.2267 -0.6893
H -1.5746 1.6371 -0.4653
H 0.4200 0.6498 -2.9027

CO/C=C/c1ccc(C)cc1:

conformer	shape	relative energy (eV)
1	C1-O2-C3-C4 -1°; C3-C4-C5-C6 -22°	0.000
2	C1-O2-C3-C4 161°; C3-C4-C5-C6 -23°	0.086

CO/C=C\c1ccc(C)cc1:

conformer	shape	relative energy (eV)
1	C1-O2-C3-C4 173°; C3-C4-C5-C6 3°	0.000
2	C1-O2-C3-C4 170°; C3-C4-C5-C6 -177°	0.001
3	C1-O2-C3-C4 1°; C3-C4-C5-C6 -92°	0.183

CO/C=C/c1ccc(F)cc1:

conformer	shape	relative energy (eV)
1	C1-O2-C3-C4 1°; C3-C4-C5-C6 -156°	0.000
2	C1-O2-C3-C4 161°; C3-C4-C5-C6 156°	0.084